## Geometry (calculated, isolated molecules, Å, at the energy minimum)

12
C3H5BO3
O 1.631 -1.379 1.021
C -1.362 -0.098 -0.799
H -1.827 1.781 0.204
O -1.941 -0.778 -1.592
H -0.288 1.806 -0.802
C -1.045 1.225 -0.294
B 0.994 -0.434 0.270
H -1.035 -0.369 1.327
H 2.617 -0.079 -0.727
H 1.061 -1.820 1.649
O 1.711 0.232 -0.676
C -0.516 -0.087 0.418

Structure: O=C1C[C@@H]1B(O)O